# Deprotonation enthalpies of O=C(Nc1c[nH]nc1Cc1ccccc1)C1CCOS1, computed (gas phase, 298.15 K, from a machine-learned potential, ±0.7 kcal/mol)

{"ion_formed": "O=C([N-]c1c[nH]nc1Cc1ccccc1)C1CCOS1", "atom": "N", "deprotonation_enthalpy_kcal_per_mol": 341.3}
{"ion_formed": "O=C(Nc1c[n-]nc1Cc1ccccc1)C1CCOS1", "atom": "N", "deprotonation_enthalpy_kcal_per_mol": 346.1}
{"ion_formed": "O=C(Nc1c[nH]nc1Cc1ccccc1)[C-]1CCOS1", "atom": "C", "deprotonation_enthalpy_kcal_per_mol": 353.0}